Electron affinities of radicals (computed, gas phase, 298.15 K, ±0.02 eV):

radical: anion; electron affinity (eV)
CC(C)(C)c1cc([NH])no1: CC(C)(C)c1cc([NH-])no1; 1.880
CC(C)(C)c1cc([NH])on1: CC(C)(C)c1cc([NH-])on1; 2.046
[CH2]S(=O)(=O)c1cc(C(C)(C)C)on1: [CH2-]S(=O)(=O)c1cc(C(C)(C)C)on1; 2.588
CC(C)(C)c1cc([O])no1: CC(C)(C)c1cc([O-])no1; 2.608
[CH2]S(=O)(=O)c1cc(C(C)(C)C)no1: [CH2-]S(=O)(=O)c1cc(C(C)(C)C)no1; 2.779
CC(C)(C)c1cc(C([O])=O)no1: CC(C)(C)c1cc(C(=O)[O-])no1; 3.825